Weakest bonds, calculated (gas phase, 298.15 K, machine-learned potential, ±0.5 kcal/mol)

| molecule | weakest bond | bond dissociation enthalpy (kcal/mol) |
| --- | --- | --- |
| CC(C)CC(=O)COO | O-O | 44.8 |
| CC(=O)OC1CCN([N+](=O)[O-])C(=O)C1 | N-N | 44.8 |
| CCCN(C)[N+](=O)[O-] | N-N | 47.5 |